## Geometry (calculated, gas phase, Å, at the energy minimum)

14
C3H7BrO2S
H 2.01 1.31 -0.94
O -2.19 0.39 0.92
C -0.50 -1.58 0.53
C -0.01 1.02 -0.27
H -1.26 -2.28 0.87
O 0.22 1.44 1.03
H -0.66 1.41 1.46
H 1.71 -0.29 -0.22
H 0.12 -2.06 -0.23
Br 1.02 -0.24 -2.61
C 1.29 0.50 -0.83
H -0.41 1.81 -0.90
S -1.40 -0.21 -0.20
H 0.08 -1.22 1.37
SMILES: C[S@@](=O)[C@@H](O)CBr

18
C4H9NO3S
H -0.13 -2.51 -1.07
H -0.51 -1.61 0.96
C -1.09 -0.78 0.57
H -1.55 1.38 -0.45
H 3.08 1.77 0.02
C -0.30 0.51 0.72
C -1.45 -0.98 -0.89
H -1.01 -2.11 -2.50
O 1.86 -0.97 0.17
H 1.52 2.56 0.43
N -0.91 -2.05 -1.50
O -0.98 1.65 0.29
C 2.12 1.65 0.52
H -2.02 -0.68 1.14
H 2.28 1.39 1.57
S 1.25 0.31 -0.27
H 0.01 0.64 1.75
O -2.17 -0.17 -1.46
SMILES: C[S@@](=O)[C@@H](O)CC(N)=O

18
C5H9NO2S
O -2.26 1.89 0.53
C 1.87 -1.41 1.85
H 2.19 -2.08 -0.10
H -2.17 -0.16 0.72
H 1.69 0.39 -0.18
H 0.61 -0.58 -1.19
H -0.07 0.41 1.62
C -0.31 0.21 0.57
C -1.06 1.46 -1.76
C 0.89 -0.35 -0.16
O -1.39 -0.67 0.45
H 0.57 -2.37 0.54
H -1.64 2.28 -2.19
N 2.25 -1.18 2.92
C 1.38 -1.64 0.49
H -1.60 0.52 -1.86
H -0.08 1.42 -2.24
S -0.88 1.86 -0.02
SMILES: C[S@@](=O)[C@@H](O)CCC#N

18
C5H9NO2S
C 2.12 -0.64 -1.86
C 1.33 0.21 0.32
H 1.90 -1.82 -0.16
H -2.87 -0.12 0.00
H -2.58 1.41 -0.89
H 3.25 -0.69 -0.11
H -0.36 0.13 -1.05
H -0.81 -1.22 1.32
S -1.14 1.18 0.99
H 1.48 0.10 1.39
H -3.45 1.43 0.67
C -2.67 0.94 0.09
N 2.00 -0.46 -3.00
C -0.14 -0.02 0.00
C 2.21 -0.80 -0.41
H 1.61 1.22 0.04
O -1.29 0.44 2.28
O -0.57 -1.30 0.38
SMILES: C[S@@](=O)[C@H](O)CCC#N

17
C4H9ClO2S
C -0.30 2.29 -0.24
H 2.47 -1.97 -0.06
H 0.95 -2.29 -0.94
H 1.28 -0.21 1.28
C 0.91 -0.52 0.30
S -1.25 1.21 0.83
C -0.59 -0.40 0.25
Cl 0.89 -3.07 1.28
H -0.34 1.91 -1.25
O -2.63 1.18 0.25
H 1.34 0.15 -0.45
H -1.06 -1.11 0.94
H 0.73 2.36 0.13
C 1.38 -1.93 -0.01
H -1.96 -0.27 -1.06
O -1.04 -0.59 -1.06
H -0.77 3.27 -0.17
SMILES: C[S@@](=O)[C@@H](O)CCCl

17
C4H9ClO2S
H 0.96 -0.12 -3.31
C -1.10 0.33 2.46
H 1.47 0.80 -1.10
H -0.14 1.36 -1.60
C 0.44 0.48 -1.30
S -0.03 1.16 1.30
C -0.12 -0.12 -0.03
H -0.78 -0.71 2.55
C 0.48 -0.53 -2.43
H -1.00 0.85 3.41
O 0.61 -1.21 0.43
O 1.37 0.96 1.80
H -2.13 0.39 2.11
H 0.97 -1.44 -2.13
Cl -1.18 -0.98 -2.94
H 1.35 -0.83 0.94
H -1.17 -0.41 -0.15
SMILES: C[S@@](=O)[C@H](O)CCCl